Conformers, computed (gas phase, atoms numbered as in the SMILES, hydrogens last, ±0.1 kcal/mol)

CN(C(=O)[C@H]1COS[C@@H]1Cl)[C@@](N)(NO)c1nnsn1

conformer	shape	energy above the lowest (kcal/mol)
1	C1-N2-C3-O4 -167°; N2-C3-C5-C6 66°; C1-N2-C11-N12 -16°; N2-C11-N12-H27 172°; N2-C11-N13-O14 -42°	0.00
2	C1-N2-C3-O4 -179°; N2-C3-C5-C6 90°; C1-N2-C11-N12 -119°; N2-C11-N12-H27 -173°; N2-C11-N13-O14 58°; hydrogen bond N12-H···O4 2.14 Å	0.14
3	C1-N2-C3-O4 153°; N2-C3-C5-C6 165°; C1-N2-C11-N12 -79°; N2-C11-N12-H27 177°; N2-C11-N13-O14 176°	0.56
4	C1-N2-C3-O4 -160°; N2-C3-C5-C6 65°; C1-N2-C11-N12 -28°; N2-C11-N12-H27 166°; N2-C11-N13-O14 -171°	0.83

CNS(=O)(=O)c1cccc(SC)c1

conformer	shape	energy above the lowest (kcal/mol)
1	C1-N2-S3-O4 51°; N2-S3-C6-C7 -83°; C9-C10-S11-C12 -176°	0.00
2	C1-N2-S3-O4 52°; N2-S3-C6-C7 92°; C9-C10-S11-C12 179°	0.05
3	C1-N2-S3-O4 51°; N2-S3-C6-C7 -88°; C9-C10-S11-C12 -3°	0.52
4	C1-N2-S3-O4 -162°; N2-S3-C6-C7 -103°; C9-C10-S11-C12 -179°	0.92
5	C1-N2-S3-O4 -31°; N2-S3-C6-C7 67°; C9-C10-S11-C12 179°	0.98

C=C[C@H]1C[C@H](N(C)C)CN[C@H]1O

conformer	shape	energy above the lowest (kcal/mol)
1	C1-C2-C3-C4 3°; C4-C5-N6-C7 53°; N10-C11-O12-H30 -45°; C2 on C3 equatorial; N6 on C5 axial; O12 on C11 axial	0.00
2	C1-C2-C3-C4 8°; C4-C5-N6-C7 61°; N10-C11-O12-H30 -47°; C2 on C3 axial; N6 on C5 equatorial; O12 on C11 equatorial	0.76
3	C1-C2-C3-C4 -122°; C4-C5-N6-C7 51°; N10-C11-O12-H30 -43°; C2 on C3 equatorial; N6 on C5 axial; O12 on C11 axial	0.79
4	C1-C2-C3-C4 -94°; C4-C5-N6-C7 74°; N10-C11-O12-H30 71°; C2 on C3 axial; N6 on C5 equatorial; O12 on C11 equatorial	1.75
5	C1-C2-C3-C4 112°; C4-C5-N6-C7 -178°; N10-C11-O12-H30 -49°; C2 on C3 axial; N6 on C5 equatorial; O12 on C11 equatorial	1.83

C=C[C@H]1C[C@H](N(C)C)CN[C@@H]1O

conformer	shape	energy above the lowest (kcal/mol)
1	C1-C2-C3-C4 112°; C4-C5-N6-C7 -177°; N10-C11-O12-H30 178°; C2 on C3 axial; N6 on C5 equatorial; O12 on C11 axial	0.00
2	C1-C2-C3-C4 113°; C4-C5-N6-C7 -70°; N10-C11-O12-H30 66°; C2 on C3 axial; N6 on C5 equatorial; O12 on C11 axial	0.09
3	C1-C2-C3-C4 9°; C4-C5-N6-C7 75°; N10-C11-O12-H30 44°; C2 on C3 axial; N6 on C5 equatorial; O12 on C11 axial	0.12
4	C1-C2-C3-C4 111°; C4-C5-N6-C7 76°; N10-C11-O12-H30 -71°; C2 on C3 axial; N6 on C5 equatorial; O12 on C11 axial	0.33
5	C1-C2-C3-C4 17°; C4-C5-N6-C7 76°; N10-C11-O12-H30 178°; C2 on C3 axial; N6 on C5 equatorial; O12 on C11 axial	1.01

C=C[C@H]1C[C@@H](N(C)C)CN[C@@H]1O

conformer	shape	energy above the lowest (kcal/mol)
1	C1-C2-C3-C4 1°; C4-C5-N6-C7 -179°; N10-C11-O12-H30 -48°; C2 on C3 equatorial; N6 on C5 equatorial; O12 on C11 equatorial	0.00
2	C1-C2-C3-C4 -2°; C4-C5-N6-C7 54°; N10-C11-O12-H30 48°; C2 on C3 equatorial; N6 on C5 equatorial; O12 on C11 equatorial	0.16
3	C1-C2-C3-C4 112°; C4-C5-N6-C7 -179°; N10-C11-O12-H30 -57°; C2 on C3 equatorial; N6 on C5 equatorial; O12 on C11 equatorial	0.20
4	C1-C2-C3-C4 131°; C4-C5-N6-C7 180°; N10-C11-O12-H30 -167°; C2 on C3 equatorial; N6 on C5 equatorial; O12 on C11 equatorial	0.98

C=C[C@H](N/C=C\F)c1ccncc1

conformer	shape	energy above the lowest (kcal/mol)
1	C1-C2-C3-N4 -121°; C2-C3-N4-C5 174°; C3-N4-C5-C6 -145°; C2-C3-C8-C9 85°	0.00
2	C1-C2-C3-N4 -123°; C2-C3-N4-C5 64°; C3-N4-C5-C6 145°; C2-C3-C8-C9 -95°	0.23
3	C1-C2-C3-N4 -119°; C2-C3-N4-C5 -63°; C3-N4-C5-C6 143°; C2-C3-C8-C9 162°	0.93
4	C1-C2-C3-N4 6°; C2-C3-N4-C5 69°; C3-N4-C5-C6 -148°; C2-C3-C8-C9 -142°	1.17
5	C1-C2-C3-N4 -9°; C2-C3-N4-C5 172°; C3-N4-C5-C6 -34°; C2-C3-C8-C9 -133°	2.08